Calculated heats of reaction (isolated molecules, 298.15 K, from a machine-learned potential, ±1 kcal/mol)

| reaction | heat of reaction (kcal/mol) |
| --- | --- |
| FC(F)(F)c1ccc2nc(C(F)(F)F)[nH]c2c1 + chlorine, ClCl = FC(F)(F)c1nc2cc(Cl)c(C(F)(F)F)cc2[nH]1 + hydrogen chloride, Cl | -24.8 |
| FC(F)(F)c1ccc2nc(C(F)(F)F)[nH]c2c1 + nitric acid, O[N+](=O)[O-] = O=[N+]([O-])c1c(C(F)(F)F)ccc2nc(C(F)(F)F)[nH]c12 + water, O | -22.1 |
| FC(F)(F)c1ccc2nc(C(F)(F)F)[nH]c2c1 + nitric acid, O[N+](=O)[O-] = O=[N+]([O-])c1cc(C(F)(F)F)cc2[nH]c(C(F)(F)F)nc12 + water, O | -22.4 |
| FC(F)(F)c1ccc2nc(C(F)(F)F)[nH]c2c1 + chlorine, ClCl = FC(F)(F)c1nc2ccc(C(F)(F)F)c(Cl)c2[nH]1 + hydrogen chloride, Cl | -25.9 |
| FC(F)(F)c1ccc2nc(C(F)(F)F)[nH]c2c1 + methane, C = Cc1nc2ccc(C(F)(F)F)cc2[nH]1 + fluoroform, FC(F)F | -2.4 |
| FC(F)(F)c1ccc2nc(C(F)(F)F)[nH]c2c1 + methane, C = Cc1ccc2nc(C(F)(F)F)[nH]c2c1 + fluoroform, FC(F)F | 5.2 |